**Geometry, calculated (isolated molecules, Å, at the energy minimum)**

22
C11H9ClO
H -1.010 2.983 -1.908
C -0.810 -1.531 -0.743
C 0.571 1.850 0.024
C 0.252 -1.969 1.804
C 1.008 0.380 1.915
C 1.093 1.599 1.313
C -0.497 2.225 -2.502
H 0.545 2.516 -2.643
H -1.217 -1.352 -1.726
C 0.368 -0.683 1.225
C -0.908 -2.767 -0.155
H 0.673 2.838 -0.395
Cl 1.863 2.918 2.132
C -0.051 0.829 -0.651
H -0.983 2.125 -3.466
H -1.399 -3.576 -0.677
H 1.419 0.219 2.901
O -0.588 0.953 -1.887
C -0.170 -0.468 -0.066
H -0.453 -3.966 1.584
H 0.665 -2.134 2.790
C -0.371 -2.988 1.130

Structure: COc1cc(Cl)cc2ccccc12